## Computed reaction energies (gas phase, 298.15 K, machine-learned potential, ±0.03 eV)

reaction	type	reaction enthalpy (eV)	ΔG (eV)
C=CCOC(Br)C=C + O = C=CCOC(Br)CCO	addition of water to the C=C bond	-0.479	-0.007
C=CCOC(Br)C=C + ClCl = C=CCOC(Cl)(Br)C=C + Cl	chlorination of a saturated carbon	-1.200	-1.181
C=CCOC(Br)C=C + BrBr = C=CC(Br)OCC(Br)CBr	addition of bromine to the C=C bond	-1.281	-0.769
C=CCOC(Br)C=C + Cl = C=CC(Br)OCC(C)Cl	addition of hydrogen chloride to the C=C bond	-0.779	-0.323
C=CCOC(Br)C=C + N = C=CCOC(N)C=C + Br	exchange of bromine for amino	0.086	0.116
C=CCOC(Br)C=C + C=CC=C = C=CCOC(Br)C1CC=CCC1	Diels-Alder reaction with 1,3-butadiene	-1.823	-1.184
C=CCOC(Br)C=C + Br = C=CC(Br)OCCCBr	addition of hydrogen bromide to the C=C bond	-0.823	-0.347
C=CCOC(Br)C=C + Br = C=CCOC(Br)C(C)Br	addition of hydrogen bromide to the C=C bond	-0.892	-0.426
CC(C)C1CCCC(C(C)(C)C)O1 + ClCl = CC(C)C1CCC(Cl)C(C(C)(C)C)O1 + Cl	chlorination of a saturated carbon	-1.230	-1.196
CC(C)C1CCCC(C(C)(C)C)O1 + ClCl = CC(C)C1CCCC(C(C)(C)CCl)O1 + Cl	chlorination of a saturated carbon	-1.255	-1.220
CC(C)C1CCCC(C(C)(C)C)O1 + C = CC + CCC1CCCC(C(C)(C)C)O1	exchange of groups with methane	0.156	0.106